Conformers, computed (isolated molecules, atoms numbered as in the SMILES, hydrogens last, machine-learned potential, ±0.4 kJ/mol)

CC(=O)NC[C@@](N)(C#N)C(F)(F)F:

conformer  shape                                                                                                                        ΔE (kJ/mol)
1          C1-C2-N4-C5 -177°; C2-N4-C5-C6 77°; N4-C5-C6-N7 -88°; C5-C6-N7-H20 164°; C5-C6-C10-F11 -66°; hydrogen bond N7-H···O3 2.02 Å  0.00
2          C1-C2-N4-C5 177°; C2-N4-C5-C6 -87°; N4-C5-C6-N7 43°; C5-C6-N7-H20 42°; C5-C6-C10-F11 175°; hydrogen bond N7-H···O3 2.21 Å    1.93
3          C1-C2-N4-C5 174°; C2-N4-C5-C6 -117°; N4-C5-C6-N7 -63°; C5-C6-N7-H20 -68°; C5-C6-C10-F11 179°                                 9.28
4          C1-C2-N4-C5 178°; C2-N4-C5-C6 -107°; N4-C5-C6-N7 -170°; C5-C6-N7-H20 -61°; C5-C6-C10-F11 178°                                10.74
5          C1-C2-N4-C5 -178°; C2-N4-C5-C6 -96°; N4-C5-C6-N7 49°; C5-C6-N7-H20 -55°; C5-C6-C10-F11 -172°                                 13.48

CC(=O)NC[C@@](N)([SiH3])C#N:

conformer  shape                                                                                                   ΔE (kJ/mol)
1          C1-C2-N4-C5 -177°; C2-N4-C5-C6 87°; N4-C5-C6-N7 174°; C5-C6-N7-H17 178°                                 0.00
2          C1-C2-N4-C5 176°; C2-N4-C5-C6 -95°; N4-C5-C6-N7 -61°; C5-C6-N7-H17 -69°                                 2.33
3          C1-C2-N4-C5 178°; C2-N4-C5-C6 -82°; N4-C5-C6-N7 81°; C5-C6-N7-H17 -38°; hydrogen bond N7-H···O3 2.07 Å  2.99
4          C1-C2-N4-C5 -179°; C2-N4-C5-C6 87°; N4-C5-C6-N7 175°; C5-C6-N7-H17 72°                                  4.96
5          C1-C2-N4-C5 -177°; C2-N4-C5-C6 92°; N4-C5-C6-N7 178°; C5-C6-N7-H17 61°                                  5.28

CC(=O)O[C@@](N)(C#N)CC#N:

conformer  shape                                                                                                       ΔE (kJ/mol)
1          C1-C2-O4-C5 179°; C2-O4-C5-N6 -176°; O4-C5-N6-H15 -60°; O4-C5-C9-C10 59°                                    0.00
2          C1-C2-O4-C5 176°; C2-O4-C5-N6 62°; O4-C5-N6-H15 -60°; O4-C5-C9-C10 -41°; hydrogen bond N6-H···O3 2.27 Å     1.28
3          C1-C2-O4-C5 180°; C2-O4-C5-N6 -62°; O4-C5-N6-H15 76°; O4-C5-C9-C10 178°; hydrogen bond N6-H···O3 2.24 Å     1.85
4          C1-C2-O4-C5 -179°; C2-O4-C5-N6 -61°; O4-C5-N6-H15 -60°; O4-C5-C9-C10 -177°; hydrogen bond N6-H···O3 2.28 Å  5.27
5          C1-C2-O4-C5 -177°; C2-O4-C5-N6 56°; O4-C5-N6-H15 -61°; O4-C5-C9-C10 -170°; hydrogen bond N6-H···O3 2.26 Å   7.70

CC(=O)O[C@@](N)(C#N)C[C@H]1CO1:

conformer  shape                                                                                                                              ΔE (kJ/mol)
1          C1-C2-O4-C5 178°; C2-O4-C5-N6 -61°; O4-C5-N6-H16 83°; O4-C5-C9-C10 -171°; C5-C9-C10-C11 -141°; hydrogen bond N6-H···O12 2.15 Å     0.00
2          C1-C2-O4-C5 -179°; C2-O4-C5-N6 -60°; O4-C5-N6-H16 -62°; O4-C5-C9-C10 -175°; C5-C9-C10-C11 94°; hydrogen bond N6-H···O3 2.25 Å      4.36
3          C1-C2-O4-C5 -179°; C2-O4-C5-N6 -60°; O4-C5-N6-H16 55°; O4-C5-C9-C10 174°; C5-C9-C10-C11 -155°; hydrogen bond N6-H···O3 2.25 Å      4.78
4          C1-C2-O4-C5 -179°; C2-O4-C5-N6 -61°; O4-C5-N6-H16 60°; O4-C5-C9-C10 -60°; C5-C9-C10-C11 92°; hydrogen bond N6-H···O3 2.25 Å        7.26
5          C1-C2-O4-C5 177°; C2-O4-C5-N6 -174°; O4-C5-N6-H16 -159°; O4-C5-C9-C10 -174°; C5-C9-C10-C11 -138°; hydrogen bond N6-H···O12 2.10 Å  11.36

CC(=O)O[C@@](N)(C#N)CCCO:

conformer  shape                                                                                                                                                          ΔE (kJ/mol)
1          C1-C2-O4-C5 -177°; C2-O4-C5-N6 -61°; O4-C5-N6-H16 57°; O4-C5-C9-C10 172°; C5-C9-C10-C11 62°; hydrogen bond N6-H···O3 2.23 Å                                    0.00
2          C1-C2-O4-C5 -179°; C2-O4-C5-N6 -60°; O4-C5-N6-H16 59°; O4-C5-C9-C10 -58°; C5-C9-C10-C11 -177°; hydrogen bond N6-H···O3 2.24 Å                                  1.38
3          C1-C2-O4-C5 180°; C2-O4-C5-N6 57°; O4-C5-N6-H16 -62°; O4-C5-C9-C10 -161°; C5-C9-C10-C11 -74°; hydrogen bond N6-H···O3 2.19 Å; hydrogen bond O12-H···N6 1.96 Å  3.64
4          C1-C2-O4-C5 180°; C2-O4-C5-N6 -60°; O4-C5-N6-H16 -158°; O4-C5-C9-C10 -57°; C5-C9-C10-C11 -177°                                                                 3.68
5          C1-C2-O4-C5 -179°; C2-O4-C5-N6 -60°; O4-C5-N6-H16 61°; O4-C5-C9-C10 -174°; C5-C9-C10-C11 -178°; hydrogen bond N6-H···O3 2.24 Å                                 6.13

CC(=O)O[C@@](N)(C#N)CCl:

conformer  shape                                                                                                      ΔE (kJ/mol)
1          C1-C2-O4-C5 180°; C2-O4-C5-N6 -60°; O4-C5-N6-H14 -64°; O4-C5-C9-Cl10 68°; hydrogen bond N6-H···O3 2.25 Å   0.00
2          C1-C2-O4-C5 179°; C2-O4-C5-N6 -61°; O4-C5-N6-H14 79°; O4-C5-C9-Cl10 -179°; hydrogen bond N6-H···O3 2.26 Å  4.73
3          C1-C2-O4-C5 179°; C2-O4-C5-N6 -178°; O4-C5-N6-H14 -64°; O4-C5-C9-Cl10 57°                                  5.98
4          C1-C2-O4-C5 176°; C2-O4-C5-N6 62°; O4-C5-N6-H14 -59°; O4-C5-C9-Cl10 -45°; hydrogen bond N6-H···O3 2.26 Å   6.45
5          C1-C2-O4-C5 -178°; C2-O4-C5-N6 -63°; O4-C5-N6-H14 73°; O4-C5-C9-Cl10 -62°; hydrogen bond N6-H···O3 2.21 Å  12.14